One bond to hydrogen stretched or pressed, calculated positions (Å) and forces (eV/Å, ±0.009). Atoms in the order of the SMILES, hydrogens last

| molecule | bond | relaxed length (Å) | length (Å) | force on H, away from its neighbour (eV/Å) | energy above the relaxed shape (eV) |
| --- | --- | --- | --- | --- | --- |
| C=CC/N=C\c1ccc(N)cc1 | N10–H22 | 1.00 | 1.11 | -3.33 | 0.18 |
| CC(=O)N/C=C\C(F)F | C6–H15 | 1.08 | 1.30 | -4.24 | 0.56 |
| C=C/C=C\Cc1ccccc1 | C9–H21 | 1.08 | 1.18 | -2.80 | 0.17 |
| C/N=C/CS(C)(=O)=O | C6–H15 | 1.08 | 1.00 | 3.90 | 0.16 |
| CCCC(=O)/N=C/CO | C7–H17 | 1.10 | 1.31 | -3.88 | 0.52 |
| C=C(C)C1=CCC[C@H]1[S@](C)=O | C7–H21 | 1.09 | 1.00 | 3.74 | 0.15 |

C=CC/N=C\c1ccc(N)cc1

| atom | x (Å) | y (Å) | z (Å) | Fx (eV/Å) | Fy (eV/Å) | Fz (eV/Å) |
| --- | --- | --- | --- | --- | --- | --- |
| C1 | -3.11 | -0.34 | -1.78 | 0.02 | 0.04 | 0.05 |
| C2 | -3.19 | 0.14 | -0.54 | 0.00 | -0.01 | -0.02 |
| C3 | -2.33 | 1.24 | 0.02 | -0.01 | 0.00 | -0.02 |
| N4 | -1.50 | 1.88 | -0.98 | 0.02 | 0.00 | 0.00 |
| C5 | -0.26 | 1.62 | -1.07 | -0.03 | 0.02 | -0.01 |
| C6 | 0.59 | 0.67 | -0.30 | 0.01 | 0.01 | -0.01 |
| C7 | 1.90 | 1.05 | -0.03 | -0.03 | 0.00 | 0.00 |
| C8 | 2.76 | 0.22 | 0.67 | -0.01 | 0.01 | 0.00 |
| C9 | 2.33 | -1.03 | 1.11 | 0.10 | 0.02 | -0.06 |
| N10 | 3.17 | -1.85 | 1.86 | 3.08 | 0.60 | -0.26 |
| C11 | 1.02 | -1.43 | 0.81 | 0.02 | -0.01 | 0.00 |
| C12 | 0.17 | -0.59 | 0.12 | 0.01 | 0.00 | 0.03 |
| H13 | -2.40 | 0.06 | -2.49 | 0.00 | 0.00 | -0.01 |
| H14 | -3.77 | -1.13 | -2.10 | -0.01 | -0.02 | -0.01 |
| H15 | -3.91 | -0.27 | 0.16 | 0.00 | 0.00 | 0.00 |
| H16 | -2.99 | 2.01 | 0.42 | 0.01 | 0.00 | 0.00 |
| H17 | -1.75 | 0.85 | 0.87 | 0.00 | 0.00 | 0.01 |
| H18 | 0.29 | 2.20 | -1.80 | 0.00 | -0.01 | 0.00 |
| H19 | 2.26 | 2.01 | -0.38 | 0.00 | 0.01 | 0.00 |
| H20 | 3.77 | 0.54 | 0.89 | 0.01 | -0.01 | 0.00 |
| H21 | 2.95 | -2.83 | 1.82 | 0.09 | -0.02 | -0.04 |
| H22 | 4.25 | -1.66 | 1.72 | -3.26 | -0.60 | 0.35 |
| H23 | 0.68 | -2.41 | 1.12 | 0.00 | 0.00 | 0.00 |
| H24 | -0.83 | -0.94 | -0.13 | -0.01 | 0.00 | 0.00 |

CC(=O)N/C=C\C(F)F

| atom | x (Å) | y (Å) | z (Å) | Fx (eV/Å) | Fy (eV/Å) | Fz (eV/Å) |
| --- | --- | --- | --- | --- | --- | --- |
| C1 | -1.64 | 2.23 | -0.53 | 0.02 | 0.01 | 0.02 |
| C2 | -0.32 | 1.79 | 0.03 | -0.03 | -0.02 | 0.00 |
| O3 | 0.51 | 2.57 | 0.46 | 0.02 | 0.02 | 0.01 |
| N4 | -0.10 | 0.43 | 0.01 | -0.06 | -0.03 | -0.03 |
| C5 | 1.08 | -0.12 | 0.47 | 0.24 | -0.01 | 0.12 |
| C6 | 1.43 | -1.41 | 0.48 | 3.41 | -0.88 | 1.42 |
| C7 | 0.64 | -2.57 | -0.01 | 0.21 | -0.17 | 0.13 |
| F8 | -0.57 | -2.19 | -0.52 | 0.00 | 0.05 | 0.01 |
| F9 | 0.37 | -3.43 | 1.01 | -0.02 | 0.03 | -0.05 |
| H10 | -2.03 | 3.04 | 0.09 | 0.00 | -0.01 | 0.00 |
| H11 | -2.37 | 1.42 | -0.58 | -0.01 | -0.01 | 0.00 |
| H12 | -1.48 | 2.62 | -1.53 | 0.00 | 0.00 | -0.01 |
| H13 | -0.82 | -0.18 | -0.34 | 0.02 | 0.02 | 0.00 |
| H14 | 1.76 | 0.63 | 0.85 | -0.02 | 0.00 | -0.01 |
| H15 | 2.59 | -1.72 | 0.97 | -3.80 | 0.99 | -1.60 |
| H16 | 1.15 | -3.14 | -0.79 | 0.00 | 0.01 | 0.00 |

C=C/C=C\Cc1ccccc1

| atom | x (Å) | y (Å) | z (Å) | Fx (eV/Å) | Fy (eV/Å) | Fz (eV/Å) |
| --- | --- | --- | --- | --- | --- | --- |
| C1 | 0.68 | -3.28 | 2.51 | 0.00 | 0.01 | 0.01 |
| C2 | 0.06 | -2.27 | 1.88 | 0.00 | 0.00 | -0.02 |
| C3 | 0.16 | -0.89 | 2.31 | -0.01 | 0.02 | 0.01 |
| C4 | -0.41 | 0.17 | 1.72 | 0.03 | -0.01 | 0.03 |
| C5 | -1.25 | 0.16 | 0.49 | 0.01 | -0.02 | -0.02 |
| C6 | -0.54 | 0.78 | -0.70 | 0.00 | -0.01 | 0.02 |
| C7 | -1.09 | 1.85 | -1.40 | -0.01 | -0.01 | 0.01 |
| C8 | -0.44 | 2.40 | -2.49 | 0.01 | 0.09 | -0.10 |
| C9 | 0.79 | 1.89 | -2.90 | 1.22 | 1.03 | -2.04 |
| C10 | 1.36 | 0.83 | -2.20 | 0.07 | 0.02 | -0.07 |
| C11 | 0.70 | 0.28 | -1.11 | -0.02 | 0.03 | -0.03 |
| H12 | 1.29 | -3.10 | 3.38 | 0.00 | 0.00 | 0.00 |
| H13 | 0.59 | -4.30 | 2.16 | 0.00 | 0.00 | 0.00 |
| H14 | -0.54 | -2.49 | 1.00 | 0.00 | 0.00 | 0.01 |
| H15 | 0.76 | -0.72 | 3.20 | -0.01 | 0.00 | -0.02 |
| H16 | -0.22 | 1.15 | 2.15 | 0.00 | -0.01 | -0.01 |
| H17 | -1.55 | -0.85 | 0.23 | 0.00 | 0.00 | 0.00 |
| H18 | -2.17 | 0.72 | 0.67 | -0.01 | 0.01 | 0.00 |
| H19 | -2.05 | 2.25 | -1.08 | 0.02 | 0.00 | -0.01 |
| H20 | -0.88 | 3.23 | -3.02 | 0.01 | -0.02 | 0.02 |
| H21 | 1.35 | 2.36 | -3.83 | -1.32 | -1.11 | 2.20 |
| H22 | 2.31 | 0.42 | -2.51 | 0.01 | -0.01 | 0.01 |
| H23 | 1.15 | -0.54 | -0.56 | 0.01 | 0.00 | 0.00 |

C/N=C/CS(C)(=O)=O

| atom | x (Å) | y (Å) | z (Å) | Fx (eV/Å) | Fy (eV/Å) | Fz (eV/Å) |
| --- | --- | --- | --- | --- | --- | --- |
| C1 | 0.05 | 2.79 | 0.19 | -0.02 | 0.00 | -0.02 |
| N2 | -0.25 | 1.52 | -0.45 | 0.02 | -0.01 | 0.01 |
| C3 | 0.70 | 0.68 | -0.53 | -0.02 | 0.00 | 0.00 |
| C4 | 0.47 | -0.66 | -1.15 | -0.02 | 0.02 | -0.01 |
| S5 | 0.32 | -1.93 | 0.09 | 0.02 | -0.11 | -0.03 |
| C6 | -1.22 | -1.56 | 0.87 | -0.08 | -3.50 | -1.23 |
| O7 | 1.37 | -1.72 | 1.04 | -0.02 | 0.01 | 0.00 |
| O8 | 0.20 | -3.19 | -0.58 | 0.01 | 0.01 | 0.00 |
| H9 | -0.63 | 2.92 | 1.03 | 0.00 | 0.00 | 0.01 |
| H10 | -0.15 | 3.59 | -0.51 | 0.01 | -0.01 | 0.01 |
| H11 | 1.08 | 2.86 | 0.54 | 0.00 | 0.00 | 0.00 |
| H12 | 1.70 | 0.87 | -0.12 | 0.00 | 0.00 | 0.00 |
| H13 | 1.32 | -0.99 | -1.75 | 0.01 | 0.00 | 0.00 |
| H14 | -0.44 | -0.66 | -1.75 | 0.01 | 0.00 | 0.01 |
| H15 | -1.20 | -0.62 | 1.20 | 0.06 | 3.67 | 1.31 |
| H16 | -2.02 | -1.72 | 0.16 | 0.01 | -0.06 | -0.01 |
| H17 | -1.30 | -2.27 | 1.70 | 0.00 | -0.03 | -0.06 |

CCCC(=O)/N=C/CO

| atom | x (Å) | y (Å) | z (Å) | Fx (eV/Å) | Fy (eV/Å) | Fz (eV/Å) |
| --- | --- | --- | --- | --- | --- | --- |
| C1 | -2.35 | -0.26 | 1.80 | -0.01 | -0.02 | 0.00 |
| C2 | -2.45 | 0.58 | 0.54 | 0.00 | 0.00 | -0.01 |
| C3 | -1.09 | 0.95 | -0.02 | 0.01 | 0.01 | 0.01 |
| C4 | -0.33 | -0.21 | -0.60 | -0.13 | 0.02 | -0.02 |
| O5 | -0.81 | -1.29 | -0.84 | 0.01 | 0.02 | 0.01 |
| N6 | 1.02 | 0.11 | -0.93 | 0.11 | -0.43 | 0.17 |
| C7 | 1.90 | -0.76 | -0.63 | -0.97 | -2.75 | 1.54 |
| C8 | 3.33 | -0.52 | -0.99 | 0.09 | -0.22 | 0.08 |
| O9 | 3.52 | 0.70 | -1.65 | -0.08 | 0.04 | 0.00 |
| H10 | -1.80 | 0.27 | 2.58 | 0.00 | 0.00 | 0.00 |
| H11 | -3.34 | -0.49 | 2.20 | 0.01 | 0.00 | -0.01 |
| H12 | -1.85 | -1.21 | 1.61 | 0.00 | 0.02 | 0.00 |
| H13 | -3.00 | 1.49 | 0.75 | 0.01 | 0.00 | 0.00 |
| H14 | -3.00 | 0.03 | -0.23 | -0.01 | 0.00 | 0.00 |
| H15 | -1.17 | 1.69 | -0.82 | 0.00 | -0.01 | 0.00 |
| H16 | -0.45 | 1.42 | 0.74 | 0.00 | 0.00 | 0.00 |
| H17 | 1.59 | -1.88 | -0.03 | 0.92 | 3.32 | -1.79 |
| H18 | 3.92 | -0.56 | -0.07 | -0.02 | 0.00 | -0.01 |
| H19 | 3.66 | -1.35 | -1.61 | -0.02 | 0.02 | 0.02 |
| H20 | 2.65 | 1.11 | -1.70 | 0.06 | 0.00 | -0.01 |

C=C(C)C1=CCC[C@H]1[S@](C)=O

| atom | x (Å) | y (Å) | z (Å) | Fx (eV/Å) | Fy (eV/Å) | Fz (eV/Å) |
| --- | --- | --- | --- | --- | --- | --- |
| C1 | 0.85 | 0.76 | -2.42 | 0.04 | 0.03 | -0.01 |
| C2 | 1.26 | 0.75 | -1.15 | -0.01 | 0.00 | 0.01 |
| C3 | 2.40 | 1.62 | -0.69 | 0.01 | 0.01 | -0.02 |
| C4 | 0.63 | -0.10 | -0.14 | 0.03 | -0.01 | 0.03 |
| C5 | 0.97 | -0.18 | 1.16 | -0.01 | 0.01 | -0.05 |
| C6 | 0.14 | -1.16 | 1.93 | -0.03 | 0.05 | 0.01 |
| C7 | -0.67 | -1.89 | 0.83 | -1.43 | 3.23 | 0.60 |
| C8 | -0.51 | -1.04 | -0.44 | -0.04 | 0.06 | 0.03 |
| S9 | -2.08 | -0.18 | -0.88 | -0.01 | 0.01 | 0.00 |
| C10 | -2.22 | 0.89 | 0.55 | 0.01 | 0.04 | -0.02 |
| O11 | -3.15 | -1.20 | -0.74 | 0.01 | 0.00 | 0.00 |
| H12 | 1.34 | 1.39 | -3.16 | -0.01 | -0.01 | 0.01 |
| H13 | 0.04 | 0.15 | -2.77 | -0.02 | -0.01 | -0.01 |
| H14 | 2.09 | 2.31 | 0.09 | -0.01 | 0.00 | 0.00 |
| H15 | 2.79 | 2.21 | -1.52 | -0.01 | -0.01 | 0.01 |
| H16 | 3.22 | 1.01 | -0.29 | 0.00 | 0.00 | 0.00 |
| H17 | 1.75 | 0.42 | 1.61 | 0.01 | 0.00 | 0.00 |
| H18 | -0.50 | -0.64 | 2.65 | 0.00 | 0.01 | 0.01 |
| H19 | 0.76 | -1.85 | 2.50 | 0.01 | -0.02 | 0.00 |
| H20 | -1.72 | -2.04 | 1.08 | -0.02 | 0.07 | 0.01 |
| H21 | -0.28 | -2.79 | 0.66 | 1.48 | -3.38 | -0.63 |
| H22 | -0.34 | -1.65 | -1.32 | 0.01 | -0.02 | -0.01 |
| H23 | -3.15 | 1.44 | 0.43 | 0.02 | -0.02 | 0.00 |
| H24 | -2.27 | 0.27 | 1.45 | 0.00 | -0.02 | 0.02 |
| H25 | -1.38 | 1.58 | 0.59 | -0.02 | -0.01 | 0.00 |